## Calculated conformers (isolated molecules, atoms numbered as in the SMILES, hydrogens last, from a machine-learned potential, ±0.1 kcal/mol)

### CC/C=C/[C@H]1C[C@H]1c1ccc(C#N)cc1

conformer	shape	ΔE (kcal/mol)
1	C1-C2-C3-C4 -2°; C3-C4-C5-C6 149°; C6-C7-C8-C9 -39°	0.00
2	C1-C2-C3-C4 118°; C3-C4-C5-C6 148°; C6-C7-C8-C9 -35°	0.06
3	C1-C2-C3-C4 113°; C3-C4-C5-C6 11°; C6-C7-C8-C9 -24°	0.43
4	C1-C2-C3-C4 -122°; C3-C4-C5-C6 24°; C6-C7-C8-C9 10°	0.61
5	C1-C2-C3-C4 -118°; C3-C4-C5-C6 29°; C6-C7-C8-C9 -170°	0.62

### O=C1N[C@H](C(F)F)[C@H]1[C@H]1CO1

conformer	shape	ΔE (kcal/mol)
1	N3-C4-C5-F6 -59°; C4-C8-C9-C10 -42°	0.00
2	N3-C4-C5-F6 65°; C4-C8-C9-C10 -154°	0.22
3	N3-C4-C5-F6 -56°; C4-C8-C9-C10 -158°	1.74

### O=C1N[C@H](C(F)F)[C@H]1[C@@H]1CO1

conformer	shape	ΔE (kcal/mol)
1	N3-C4-C5-F6 -172°; C4-C8-C9-C10 125°	0.00
2	N3-C4-C5-F6 -53°; C4-C8-C9-C10 26°	1.92
3	N3-C4-C5-F6 -172°; C4-C8-C9-C10 -95°	2.76
4	N3-C4-C5-F6 -55°; C4-C8-C9-C10 29°	3.46
5	N3-C4-C5-F6 -56°; C4-C8-C9-C10 -97°	4.07